Calculated enthalpies of homolysis (isolated molecules, 298.15 K, from a machine-learned potential, ±0.5 kcal/mol):

**O=C(C=CCO)C1CCC1**

bond	radicals formed	enthalpy of homolysis (kcal/mol)
C-H	O=C(C=C[CH]O)C1CCC1 + hydrogen atom ([H])	66.7
C-O	[CH2]C=CC(=O)C1CCC1 + hydroxyl radical ([OH])	76.2
C-C	O=[C]C=CCO + [CH]1CCC1	84.4
C-H	O=C(C=CCO)[C]1CCC1 + hydrogen atom ([H])	89.5
C-C	O=[C]C1CCC1 + [CH]=CCO	96.2
C-C	[CH]=CC(=O)C1CCC1 + [CH2]O	97.4
C-H	O=C(C=CCO)C1[CH]CC1 + hydrogen atom ([H])	100.0
C-H	O=C(C=CCO)C1C[CH]C1 + hydrogen atom ([H])	100.2
O-H	[O]CC=CC(=O)C1CCC1 + hydrogen atom ([H])	105.2
C-H	O=C(C=[C]CO)C1CCC1 + hydrogen atom ([H])	105.9
C-H	O=C([C]=CCO)C1CCC1 + hydrogen atom ([H])	108.7

**C=C(C)c1ncccc1C=O**

bond	radicals formed	enthalpy of homolysis (kcal/mol)
C-H	[CH2]C(=C)c1ncccc1C=O + hydrogen atom ([H])	89.2
C-H	C=C(C)c1ncccc1[C]=O + hydrogen atom ([H])	90.3
C-C	C=[C]c1ncccc1C=O + methyl radical ([CH3])	94.3
C-C	C=C(C)c1[c]cccn1 + formyl radical ([CH]=O)	95.1
C-H	C=C(C)c1n[c]ccc1C=O + hydrogen atom ([H])	107.0
C-C	C=[C]C + O=Cc1[c]nccc1	107.3
C-H	[CH]=C(C)c1ncccc1C=O + hydrogen atom ([H])	111.5
C-H	C=C(C)c1nc[c]cc1C=O + hydrogen atom ([H])	113.7
C-H	C=C(C)c1ncc[c]c1C=O + hydrogen atom ([H])	114.2